Electron affinities of radicals, calculated (gas phase, 298.15 K, from a machine-learned potential, ±0.5 kcal/mol)

{"radical": "[NH]C(=O)CNC(=O)Cc1ccccc1", "anion": "[NH-]C(=O)CNC(=O)Cc1ccccc1", "electron_affinity_kcal_per_mol": 78.8}
{"radical": "NC(=O)[CH]NC(=O)Cc1ccccc1", "anion": "NC(=O)[CH-]NC(=O)Cc1ccccc1", "electron_affinity_kcal_per_mol": 36.9}
{"radical": "NC(=O)C[N]C(=O)Cc1ccccc1", "anion": "NC(=O)C[N-]C(=O)Cc1ccccc1", "electron_affinity_kcal_per_mol": 77.9}
{"radical": "NC(=O)CNC(=O)[CH]c1ccccc1", "anion": "NC(=O)CNC(=O)[CH-]c1ccccc1", "electron_affinity_kcal_per_mol": 54.2}
{"radical": "N[CH]C(=O)NCCC(=O)O", "anion": "N[CH-]C(=O)NCCC(=O)O", "electron_affinity_kcal_per_mol": 38.2}
{"radical": "NCC(=O)[N]CCC(=O)O", "anion": "NCC(=O)[N-]CCC(=O)O", "electron_affinity_kcal_per_mol": 85.2}
{"radical": "NCC(=O)NC[CH]C(=O)O", "anion": "NCC(=O)NC[CH-]C(=O)O", "electron_affinity_kcal_per_mol": 53.9}
{"radical": "NCC(=O)NCCC([O])=O", "anion": "NCC(=O)NCCC(=O)[O-]", "electron_affinity_kcal_per_mol": 90.7}
{"radical": "N[CH]C(=O)NCO", "anion": "N[CH-]C(=O)NCO", "electron_affinity_kcal_per_mol": 29.4}
{"radical": "NCC(=O)[N]CO", "anion": "NCC(=O)[N-]CO", "electron_affinity_kcal_per_mol": 72.5}
{"radical": "NCC(=O)NC[O]", "anion": "NCC(=O)NC[O-]", "electron_affinity_kcal_per_mol": 62.2}